Computed electron affinities of radicals (isolated molecules, 298.15 K, from a machine-learned potential, ±0.02 eV)

{"radical": "CSC1CC[N]CCO1", "anion": "CSC1CC[N-]CCO1", "electron_affinity_ev": 1.092}